Bonds broken and formed, computed (isolated molecules, 298.15 K, bond dissociation enthalpies in kJ/mol, machine-learned potential, ±2 kJ/mol)

CCCc1ccncc1 + ammonia, N → Nc1ccncc1 + propane, CCC; broken C-C in CCCc1ccncc1 430.2, N-H in ammonia, N 448.6; formed C-N in Nc1ccncc1 443.0, C-H in propane, CCC 424.1; ΔH 878.8 - 867.1 = 11.7 kJ/mol